Tautomeric equilibria (calculated, gas phase, 298.15 K, machine-learned potential, ±0.5 kcal/mol):

| tautomer A | tautomer B | ΔH (A to B) (kcal/mol) | ΔG (A to B) (kcal/mol) |
| --- | --- | --- | --- |
| N=C(O)COCCN | NCCOCC(N)=O | -12.6 | -12.9 |
| NCCOC=C(N)O | NCCOCC(N)=O | -22.1 | -22.8 |
| COC(=O)N1CC1=C(N)O | COC(=O)N1CC1C(N)=O | -34.6 | -34.8 |
| COC(=O)N1CC1C(=N)O | COC(=O)N1CC1C(N)=O | -12.6 | -12.8 |
| COC(=O)NC(O)=NN(C)C | COC(=O)NC(=O)NN(C)C | -14.1 | -14.3 |
| COC(O)=NC(=O)NN(C)C | COC(=O)NC(=O)NN(C)C | -10.5 | -11.0 |
| COC(=O)N=C(O)NN(C)C | COC(=O)NC(=O)NN(C)C | -11.6 | -11.8 |
| COC(O)=NC(O)=NN(C)C | COC(=O)NC(=O)NN(C)C | -19.4 | -20.4 |
| COC1=C(O)OC(CN)C1 | COC1CC(CN)OC1=O | -26.8 | -26.1 |